A relaxed molecule: computed positions (Å); atoms in the order of the SMILES, hydrogens last

22
C7H11ClO3
C -0.77 -1.64 -1.41
C 0.07 -1.15 -0.26
C 1.51 -1.60 -0.36
C 2.40 -1.10 0.76
Cl 1.86 -1.72 2.35
O 0.10 0.30 -0.26
C -0.95 0.91 0.28
O -1.91 0.35 0.75
C -0.78 2.41 0.24
C -2.03 3.14 0.69
O -2.46 4.10 0.12
H -0.78 -2.73 -1.43
H -1.80 -1.30 -1.31
H -0.37 -1.28 -2.36
H -0.36 -1.47 0.69
H 1.93 -1.24 -1.31
H 1.53 -2.69 -0.39
H 2.37 -0.01 0.83
H 3.42 -1.43 0.63
H -0.50 2.74 -0.76
H 0.04 2.67 0.91
H -2.51 2.74 1.59

Bonds of each atom but hydrogen, with their lengths:
C1: C2 1.51, H12 1.09, H13 1.09, H14 1.09
C2: C1 1.51, C3 1.51, O6 1.45, H15 1.09
C3: C2 1.51, C4 1.52, H16 1.10, H17 1.09
C4: C3 1.52, Cl5 1.79, H18 1.09, H19 1.08
Cl5: C4 1.79
O6: C2 1.45, C7 1.33
C7: O6 1.33, O8 1.21, C9 1.51
O8: C7 1.21
C9: C7 1.51, C10 1.52, H20 1.09, H21 1.09
C10: C9 1.52, O11 1.20, H22 1.10
O11: C10 1.20

Double bonds: C7=O8, C10=O11

SMILES: C[C@@H](CCCl)OC(=O)CC=O